# Conformers of C1CC[C@@]23CNCS[C@@H]2OC[C@H]3C1, calculated (gas phase, atoms numbered as in the SMILES, hydrogens last, from a machine-learned potential, ±0.1 kcal/mol)

| conformer | shape | ΔE (kcal/mol) |
| --- | --- | --- |
| 1 | C5 on C4 axial; C9 on C4 equatorial; C11 on C12 axial; C3 on C4 equatorial; C12 on C4 axial; O10 on C9 equatorial | 0.00 |
| 2 | differs in other angles | 1.84 |
| 3 | differs in other angles | 4.21 |
| 4 | differs in other angles | 5.16 |
| 5 | differs in other angles | 5.29 |